# Isomers of C52 with a closed shell (machine-learned potential, ±0.17 eV), calculated

cage,pairs of pentagons that share an edge,roundness (shortest over longest axis),energy above the lowest C52 cage with a closed shell (eV)
C52 no. 421,6,0.83,0.97
C52 no. 376,7,0.83,1.47
C52 no. 261,7,0.78,2.09
C52 no. 417,7,0.77,2.29
C52 no. 271,8,0.83,2.38
C52 no. 414,8,0.82,2.64
C52 no. 349,8,0.75,2.83
C52 no. 223,9,0.83,3.35
C52 no. 406,8,0.80,3.37
C52 no. 274,9,0.77,3.91
C52 no. 173,9,0.68,4.20
C52 no. 229,9,0.68,4.56
C52 no. 199,11,0.71,4.89
C52 no. 387,9,0.67,4.93
C52 no. 176,11,0.66,5.53
C52 no. 235,10,0.68,5.93
C52 no. 69,11,0.67,6.08
C52 no. 47,12,0.61,6.60
C52 no. 18,13,0.62,6.64
C52 no. 115,12,0.60,6.71

---

# Isomers of C56 with a closed shell (machine-learned potential, ±17 kJ/mol)

| cage | pairs of pentagons that share an edge | roundness (shortest over longest axis) | energy above the lowest C56 cage with a closed shell (kJ/mol) |
| --- | --- | --- | --- |
| C56 no. 779 | 8 | 0.74 | 465 |
| C56 no. 483 | 8 | 0.73 | 459 |
| C56 no. 650 | 8 | 0.70 | 356 |
| C56 no. 780 | 7 | 0.80 | 296 |

---

# Isomers of C58 with a closed shell (from a machine-learned potential, ±0.17 eV)

| cage | pairs of pentagons that share an edge | roundness (shortest over longest axis) | energy above the lowest C58 cage with a closed shell (eV) |
| --- | --- | --- | --- |
| C58 no. 1134 | 6 | 0.85 | 1.85 |
| C58 no. 1095 | 6 | 0.77 | 2.41 |
| C58 no. 973 | 6 | 0.72 | 2.61 |
| C58 no. 649 | 7 | 0.78 | 2.71 |
| C58 no. 468 | 7 | 0.74 | 2.90 |
| C58 no. 659 | 7 | 0.75 | 3.17 |
| C58 no. 618 | 8 | 0.73 | 3.97 |
| C58 no. 308 | 8 | 0.70 | 4.05 |
| C58 no. 135 | 10 | 0.67 | 5.66 |
| C58 no. 495 | 10 | 0.63 | 7.32 |
| C58 no. 132 | 11 | 0.60 | 7.66 |
| C58 no. 725 | 10 | 0.65 | 7.83 |

---

# Isomers of C58 with a closed shell (from a machine-learned potential, ±17 kJ/mol)

| cage | pairs of pentagons that share an edge | roundness (shortest over longest axis) | energy above the lowest C58 cage with a closed shell (kJ/mol) |
| --- | --- | --- | --- |
| C58 no. 443 | 9 | 0.68 | 480 |
| C58 no. 347 | 9 | 0.64 | 483 |
| C58 no. 530 | 9 | 0.65 | 588 |
| C58 no. 1117 | 7 | 0.82 | 229 |
| C58 no. 123 | 9 | 0.63 | 425 |
| C58 no. 992 | 7 | 0.71 | 361 |
| C58 no. 1101 | 7 | 0.81 | 245 |
| C58 no. 880 | 7 | 0.75 | 300 |

---

# Isomers of C60 with a closed shell (machine-learned potential, ±17 kJ/mol)

cage,pairs of pentagons that share an edge,roundness (shortest over longest axis),energy above the lowest C60 cage with a closed shell (kJ/mol)
C60 no. 1472,6,0.75,571
C60 no. 1495,6,0.72,590
C60 no. 1732,6,0.79,598
C60 no. 1231,7,0.72,675
C60 no. 870,7,0.72,696
C60 no. 1493,8,0.82,716
C60 no. 424,8,0.67,741
C60 no. 419,8,0.65,745
C60 no. 1490,8,0.77,766
C60 no. 646,9,0.73,781
C60 no. 1338,7,0.68,787
C60 no. 1593,7,0.68,814
C60 no. 1258,9,0.69,820
C60 no. 555,9,0.68,834
C60 no. 78,10,0.62,883
C60 no. 543,10,0.68,924
C60 no. 159,11,0.60,1061
C60 no. 262,11,0.64,1083
C60 no. 504,12,0.59,1204
C60 no. 54,14,0.48,1384

---

# Isomers of C60 with a closed shell (machine-learned potential, ±4 kcal/mol)

C60 no. 1173: pairs of pentagons that share an edge 7; roundness (shortest over longest axis) 0.71; energy above the lowest C60 cage with a closed shell 157.9 kcal/mol. C60 no. 972: pairs of pentagons that share an edge 8; roundness (shortest over longest axis) 0.74; energy above the lowest C60 cage with a closed shell 176.3 kcal/mol. C60 no. 1108: pairs of pentagons that share an edge 8; roundness (shortest over longest axis) 0.64; energy above the lowest C60 cage with a closed shell 186.4 kcal/mol. C60 no. 200: pairs of pentagons that share an edge 10; roundness (shortest over longest axis) 0.71; energy above the lowest C60 cage with a closed shell 209.3 kcal/mol.